Distorted molecules, calculated forces (nN, ±0.014) and positions (pm). Atoms in the order of the SMILES, hydrogens last

**C=C[C@H](F)O/C=C/[S@@](C)=O**

Energy above the relaxed shape: 37 zJ

atom Fx Fy Fz x y z
C1 0.039 0.051 0.026 168.7 283.7 181.9
C2 -0.030 -0.042 0.028 74.1 197.5 217.8
C3 -0.043 0.034 -0.062 0.9 115.2 118.1
F4 0.031 -0.008 0.006 -132.7 151.5 117.6
O5 -0.060 -0.069 0.024 11.3 -18.4 154.7
C6 0.095 -0.029 0.010 -29.9 -110.8 63.9
C7 0.167 0.063 -0.443 -98.3 -88.5 -48.3
S8 -0.076 -0.429 -0.597 -140.9 -230.1 -145.9
C9 1.715 6.859 5.629 -50.3 -187.9 -298.5
O10 0.023 -0.051 0.170 -69.9 -346.5 -88.0
H11 -0.006 -0.002 -0.005 221.0 343.3 255.1
H12 -0.002 -0.012 -0.021 196.2 296.8 78.2
H13 0.008 0.007 -0.017 45.3 182.9 321.1
H14 -0.005 0.002 0.028 37.8 129.5 16.2
H15 0.007 0.017 -0.012 -0.4 -211.0 91.6
H16 -0.004 -0.009 0.021 -138.7 6.7 -79.2
H17 -1.348 -0.644 -0.781 56.1 -174.0 -265.7
H18 -0.837 -4.141 -3.951 -64.3 -259.6 -366.9
H19 0.321 -1.597 -0.051 -87.5 -86.6 -329.4

**Cc1ccc(COCC(=O)O)cc1**

Energy above the relaxed shape: 1024 zJ

atom Fx Fy Fz x y z
C1 -9.334 -1.966 0.638 308.0 -90.0 247.7
C2 14.610 14.076 20.163 205.2 -60.3 128.3
C3 1.802 5.170 0.840 171.3 68.2 104.3
C4 -10.564 7.757 -6.206 108.3 88.7 -8.5
C5 7.342 8.937 6.408 35.5 -13.0 -94.2
C6 -4.879 -4.184 -10.907 -39.1 36.1 -199.6
O7 0.846 4.762 2.162 -166.2 -50.4 -203.2
C8 -0.131 -6.065 -1.290 -245.2 -7.6 -89.7
C9 -5.719 1.116 -2.255 -309.1 122.5 -89.1
O10 2.612 2.372 -2.865 -317.1 199.9 -178.7
O11 4.040 -9.012 3.610 -400.4 138.0 8.3
C12 3.052 -6.454 3.917 70.5 -129.1 -53.4
C13 -11.519 -28.466 -19.928 158.1 -147.1 68.3
H14 0.553 2.130 -0.992 280.5 -189.4 296.0
H15 0.526 0.847 0.971 296.5 -11.7 318.9
H16 6.869 -0.168 -2.445 397.3 -97.7 206.7
H17 -0.330 -0.450 -0.246 208.0 151.0 165.3
H18 3.932 -4.808 1.424 49.4 203.9 -33.7
H19 0.116 0.430 0.446 -66.9 140.1 -202.4
H20 -0.646 1.680 4.780 -1.1 4.9 -313.4
H21 0.958 2.709 0.979 -321.2 -93.7 -89.5
H22 1.192 -1.177 1.302 -190.7 -7.5 2.0
H23 -3.035 7.453 -0.930 -435.9 219.1 5.8
H24 -0.740 -2.732 -0.386 44.4 -210.0 -114.3
H25 -1.550 6.042 0.810 192.4 -271.5 71.4